# Conformers of CN(C)[C@H]1CN[C@H]2CCN[C@H]3NCCCC[C@H]3[C@H]2[C@@H]([N+](=O)[O-])C1, calculated (gas phase, atoms numbered as in the SMILES, hydrogens last, ±0.1 kcal/mol)

conformer,shape,relative energy (kcal/mol)
1,C1-N2-C4-C5 159°; C18-C19-N20-O21 -102°; hydrogen bond N12-H···O21 2.06 Å,0.00
2,C1-N2-C4-C5 -62°; C18-C19-N20-O21 -101°; hydrogen bond N12-H···O21 2.06 Å,0.48
3,C1-N2-C4-C5 -78°; C18-C19-N20-O21 110°,3.03
4,C1-N2-C4-C5 -176°; C18-C19-N20-O21 -143°,3.34
5,C1-N2-C4-C5 175°; C18-C19-N20-O21 111°,3.79